Molecules relaxed and distorted: calculated positions (Å); atoms in the order of the SMILES, hydrogens last

# C=C(/C=C/C(C)C)C(C)(C)C

Relaxed:
31
positions
C -1.565 -1.529 0.712
C -0.668 -1.023 -0.146
C -0.350 0.419 -0.112
C -0.184 1.133 1.006
C 0.115 2.600 1.045
C 1.480 2.852 1.684
C -0.976 3.347 1.809
C 0.068 -1.860 -1.184
C -0.261 -3.344 -1.060
C 1.577 -1.676 -0.994
C -0.324 -1.396 -2.592
H -2.090 -0.878 1.398
H -1.803 -2.581 0.747
H -0.221 0.924 -1.064
H -0.257 0.630 1.968
H 0.136 2.968 0.016
H 1.497 2.467 2.705
H 2.272 2.357 1.125
H 1.699 3.919 1.723
H -1.954 3.189 1.357
H -0.772 4.417 1.828
H -1.022 2.997 2.842
H 0.306 -3.904 -1.804
H -1.320 -3.535 -1.233
H 0.003 -3.729 -0.076
H 2.122 -2.257 -1.740
H 1.866 -0.631 -1.097
H 1.883 -2.014 -0.004
H -0.037 -0.362 -2.775
H 0.182 -2.014 -3.335
H -1.400 -1.487 -2.745

6.670 eV higher:
31
positions
C -1.495 -1.569 0.722
C -0.687 -0.957 -0.116
C -0.346 0.457 0.017
C -0.101 1.080 1.043
C 0.078 2.554 1.158
C 1.690 2.807 1.673
C -0.936 3.252 1.858
C 0.025 -1.814 -1.146
C -0.232 -3.390 -1.197
C 1.492 -1.507 -0.968
C -0.323 -1.559 -2.681
H -2.058 -0.850 1.356
H -1.782 -2.461 0.671
H -0.222 0.893 -1.152
H -0.273 0.555 1.921
H 0.133 2.883 -0.005
H 1.468 2.556 2.659
H 2.321 2.255 1.115
H 1.712 3.835 1.635
H -1.896 3.160 1.482
H -0.813 4.394 1.691
H -1.034 3.063 2.803
H 0.404 -3.981 -1.835
H -1.321 -3.511 -1.215
H 0.017 -3.636 0.011
H 2.035 -2.100 -1.805
H 1.956 -0.584 -1.076
H 1.992 -2.043 -0.119
H -0.072 -0.298 -2.759
H 0.358 -1.937 -3.164
H -1.292 -1.479 -2.727

# O/C(=C\c1ccc(F)cc1)CC1CC1

7.359 eV higher:
27
positions
O -0.447 -1.147 0.634
C 0.552 -0.198 0.124
C 0.236 0.587 -0.756
C -1.058 0.887 -1.446
C -2.229 0.249 -1.046
C -3.573 0.562 -1.633
C -3.510 1.476 -2.636
F -4.683 1.963 -3.020
C -2.246 2.293 -2.886
C -1.298 1.892 -2.334
C 2.063 -0.610 0.566
C 2.105 -0.700 2.107
C 1.980 -1.853 2.668
C 3.296 -1.413 2.771
H -0.172 -1.514 1.514
H 1.171 1.190 -1.227
H -2.181 -0.572 -0.435
H -4.415 0.177 -1.368
H -2.346 3.093 -3.495
H -0.254 2.516 -2.553
H 2.610 0.185 0.127
H 2.239 -1.646 0.147
H 1.846 0.213 2.474
H 1.654 -2.779 2.159
H 1.485 -1.859 3.766
H 3.731 -1.032 3.428
H 4.061 -1.825 2.140

Relaxed:
27
positions
O -0.402 -1.158 0.685
C 0.543 -0.353 0.114
C 0.220 0.562 -0.812
C -1.088 0.893 -1.375
C -2.282 0.233 -1.048
C -3.487 0.606 -1.631
C -3.500 1.641 -2.545
F -4.668 2.000 -3.109
C -2.349 2.318 -2.900
C -1.152 1.936 -2.310
C 1.951 -0.605 0.567
C 2.082 -0.649 2.071
C 1.860 -1.956 2.804
C 3.241 -1.370 2.685
H 0.003 -1.590 1.444
H 1.054 1.132 -1.203
H -2.268 -0.575 -0.336
H -4.408 0.102 -1.380
H -2.396 3.122 -3.619
H -0.242 2.457 -2.578
H 2.600 0.164 0.151
H 2.289 -1.568 0.166
H 1.745 0.241 2.585
H 1.654 -2.839 2.215
H 1.380 -1.927 3.770
H 3.686 -0.953 3.575
H 3.931 -1.860 2.014

# C#CC[C@@H](C=C)OC(=O)Cc1ccc(F)cc1

Relaxed:
30
positions
C 4.500 1.733 0.513
C 3.781 0.900 1.004
C 2.902 -0.121 1.567
C 2.068 -0.821 0.497
C 1.273 -1.949 1.081
C -0.054 -1.987 1.168
O 1.212 0.181 -0.061
C 0.856 0.014 -1.350
O 1.244 -0.880 -2.052
C -0.129 1.081 -1.761
C -1.469 0.805 -1.126
C -1.836 1.425 0.067
C -3.044 1.125 0.688
C -3.873 0.191 0.095
F -5.042 -0.105 0.686
C -3.544 -0.447 -1.087
C -2.332 -0.132 -1.692
H 5.138 2.468 0.089
H 2.226 0.326 2.297
H 3.498 -0.870 2.090
H 2.718 -1.199 -0.292
H 1.865 -2.777 1.455
H -0.553 -2.837 1.607
H -0.673 -1.179 0.799
H 0.247 2.051 -1.440
H -0.200 1.060 -2.846
H -1.167 2.144 0.521
H -3.341 1.598 1.611
H -4.221 -1.169 -1.514
H -2.050 -0.629 -2.611

9.308 eV higher:
30
positions
C 4.640 1.806 0.601
C 3.841 1.129 1.012
C 2.978 -0.262 1.384
C 2.045 -0.984 0.372
C 1.305 -1.848 1.198
C 0.024 -1.995 1.174
O 1.106 0.077 -0.216
C 0.659 -0.103 -1.389
O 1.198 -0.886 -2.070
C -0.099 0.940 -1.709
C -1.534 0.845 -1.063
C -1.943 1.451 -0.098
C -3.100 1.085 0.625
C -3.966 0.150 -0.017
F -5.158 0.101 0.597
C -3.527 -0.282 -1.198
C -2.430 -0.079 -1.697
H 4.985 2.449 -0.114
H 2.240 0.225 2.202
H 3.263 -0.869 2.144
H 2.825 -1.060 -0.254
H 1.859 -2.763 1.501
H -0.583 -2.806 1.557
H -0.599 -1.166 0.717
H 0.089 2.021 -1.414
H -0.337 1.185 -2.873
H -1.165 2.076 0.596
H -3.302 1.693 1.457
H -4.307 -1.159 -1.505
H -2.144 -0.755 -2.642

# C#CCC(=C)CO/C=C\[Si](C)(C)C

0.405 eV higher:
31
positions
C 0.536 0.513 -4.861
C 0.689 0.025 -3.744
C 0.855 -0.467 -2.391
C 0.091 -1.734 -2.119
C -0.674 -2.383 -3.009
C 0.346 -2.311 -0.754
O 0.131 -1.321 0.279
C -1.120 -0.956 0.411
C -1.432 0.156 1.145
Si -0.205 1.155 2.052
C 1.077 1.861 0.877
C 0.665 0.108 3.386
C -1.125 2.558 2.899
H 0.406 0.846 -5.833
H 1.937 -0.622 -2.219
H 0.568 0.266 -1.645
H -1.162 -3.240 -2.727
H -0.825 -1.999 -3.979
H 1.398 -2.657 -0.625
H -0.293 -3.198 -0.575
H -1.866 -1.520 -0.126
H -2.501 0.351 1.248
H 1.789 2.502 1.442
H 1.619 1.045 0.417
H 0.586 2.423 0.124
H 1.437 0.758 3.924
H -0.047 -0.250 4.111
H 1.185 -0.762 2.897
H -0.459 3.212 3.444
H -1.656 3.175 2.158
H -1.865 2.206 3.606

Relaxed:
31
positions
C 0.537 0.505 -4.844
C 0.686 0.071 -3.730
C 0.861 -0.460 -2.382
C 0.121 -1.748 -2.114
C -0.668 -2.357 -2.997
C 0.346 -2.320 -0.744
O 0.145 -1.354 0.286
C -1.144 -0.928 0.417
C -1.450 0.133 1.167
Si -0.201 1.168 2.087
C 1.070 1.860 0.904
C 0.661 0.134 3.381
C -1.124 2.571 2.905
H 0.412 0.899 -5.821
H 1.926 -0.615 -2.189
H 0.534 0.288 -1.655
H -1.187 -3.269 -2.734
H -0.804 -1.964 -3.993
H 1.383 -2.635 -0.626
H -0.302 -3.185 -0.581
H -1.876 -1.522 -0.124
H -2.508 0.361 1.225
H 1.783 2.497 1.433
H 1.629 1.054 0.427
H 0.602 2.460 0.122
H 1.409 0.721 3.918
H -0.051 -0.253 4.112
H 1.161 -0.716 2.916
H -0.441 3.221 3.456
H -1.644 3.185 2.168
H -1.867 2.195 3.611